Tautomeric equilibria, calculated (isolated molecules, 298.15 K, ±1.4 to 4 kJ/mol)

{"tautomer_a": "OCc1nnc[nH]1", "tautomer_b": "OCc1ncn[nH]1", "delta_h_a_to_b_kj_per_mol": -24.2, "delta_g_a_to_b_kj_per_mol": -24.7, "b_at_equilibrium": ">99"}
{"tautomer_a": "OCc1nc[nH]n1", "tautomer_b": "OCc1ncn[nH]1", "delta_h_a_to_b_kj_per_mol": -1.9, "delta_g_a_to_b_kj_per_mol": -3.1, "b_at_equilibrium": 77}
{"tautomer_a": "C=C(O)Nc1cccc(OCCC=C(O)n2ccnc2[N+](=O)[O-])c1", "tautomer_b": "CC(=O)Nc1cccc(OCCCC(=O)n2ccnc2[N+](=O)[O-])c1", "delta_h_a_to_b_kj_per_mol": -171.3, "delta_g_a_to_b_kj_per_mol": -166.3, "b_at_equilibrium": ">99"}
{"tautomer_a": "C=C(O)Nc1cccc(OCCCC(=O)n2ccnc2[N+](=O)[O-])c1", "tautomer_b": "CC(=O)Nc1cccc(OCCCC(=O)n2ccnc2[N+](=O)[O-])c1", "delta_h_a_to_b_kj_per_mol": -119.8, "delta_g_a_to_b_kj_per_mol": -113.7, "b_at_equilibrium": ">99"}
{"tautomer_a": "CC(=O)Nc1cccc(OCCC=C(O)n2ccnc2[N+](=O)[O-])c1", "tautomer_b": "CC(=O)Nc1cccc(OCCCC(=O)n2ccnc2[N+](=O)[O-])c1", "delta_h_a_to_b_kj_per_mol": -57.4, "delta_g_a_to_b_kj_per_mol": -52.3, "b_at_equilibrium": ">99"}
{"tautomer_a": "CC(O)=Nc1cccc(OCCC=C(O)n2ccnc2[N+](=O)[O-])c1", "tautomer_b": "CC(=O)Nc1cccc(OCCCC(=O)n2ccnc2[N+](=O)[O-])c1", "delta_h_a_to_b_kj_per_mol": -121.2, "delta_g_a_to_b_kj_per_mol": -115.2, "b_at_equilibrium": ">99"}
{"tautomer_a": "OC=CC(CCO)OC(F)(F)F", "tautomer_b": "O=CCC(CCO)OC(F)(F)F", "delta_h_a_to_b_kj_per_mol": -35.9, "delta_g_a_to_b_kj_per_mol": -33.7, "b_at_equilibrium": ">99"}